Calculated positions (Å), relaxed molecules. Atoms in no particular order

| atom | x (Å) | y (Å) | z (Å) |
| --- | --- | --- | --- |
| O1 | -0.898 | -2.902 | -3.258 |
| O2 | 1.742 | 0.710 | -0.272 |
| H3 | -0.584 | -0.391 | -3.745 |
| C4 | -2.468 | 1.457 | 2.034 |
| H5 | -0.221 | -2.451 | -1.425 |
| C6 | 2.450 | 0.430 | 0.855 |
| H7 | -2.484 | 2.544 | 2.011 |
| H8 | -3.441 | 1.093 | 1.710 |
| H9 | -2.306 | 1.136 | 3.061 |
| H10 | 2.800 | -0.489 | 2.677 |
| H11 | 0.685 | -1.047 | -0.232 |
| H12 | 0.201 | 1.275 | -2.180 |
| C13 | 2.103 | -0.367 | 1.864 |
| C14 | 0.511 | 0.011 | -0.437 |
| C15 | -0.317 | -0.681 | -2.737 |
| H16 | 3.392 | 0.958 | 0.835 |
| C17 | -0.485 | -2.110 | -2.438 |
| C18 | -0.536 | 0.518 | 0.458 |
| C19 | 0.119 | 0.240 | -1.869 |
| H20 | 1.155 | -0.878 | 1.926 |
| C21 | -1.416 | 0.943 | 1.163 |

Bonds of each atom but hydrogen, with their lengths:
O1: C17 1.213
O2: C6 1.360, C14 1.425
C4: H7 1.087, H8 1.088, H9 1.088, C21 1.459
C6: O2 1.360, C13 1.332, H16 1.080
C13: C6 1.332, H10 1.078, H20 1.079
C14: O2 1.425, H11 1.092, C18 1.468, C19 1.502
C15: H3 1.082, C17 1.470, C19 1.339
C17: O1 1.213, H5 1.101, C15 1.470
C18: C14 1.468, C21 1.205
C19: H12 1.084, C14 1.502, C15 1.339
C21: C4 1.459, C18 1.205

Double bonds: O1=C17, C6=C13, C15=C19
Triple bond: C18#C21

C14 [C@@H]: H11, C18, C19 clockwise seen from O2
C19=C15 Z: C14 and C17 on the same side

SMILES: C=CO[C@@H](C#CC)/C=C\C=O

Atoms in the order of the SMILES: C13, C6, O2, C14, C18, C21, C4, C19, C15, C17, O1

| atom | x (Å) | y (Å) | z (Å) |
| --- | --- | --- | --- |
| H1 | -0.596 | -1.011 | -2.552 |
| F2 | 0.040 | -0.203 | 3.780 |
| H3 | -1.857 | 1.299 | -0.946 |
| C4 | 0.299 | -0.066 | 2.495 |
| H5 | -1.159 | -1.408 | -0.057 |
| O6 | -0.800 | 0.402 | 1.888 |
| C7 | -0.641 | 0.645 | 0.505 |
| C8 | 1.321 | -0.272 | -1.781 |
| H9 | 1.851 | -0.127 | -0.848 |
| F10 | 0.688 | -1.254 | 2.015 |
| O11 | 0.428 | 0.791 | -2.136 |
| H12 | 1.893 | -0.677 | -2.604 |
| C13 | -0.128 | -0.463 | -1.742 |
| N14 | -1.885 | 0.605 | -0.206 |
| F15 | 1.349 | 0.756 | 2.360 |
| C16 | -0.872 | -0.445 | -0.454 |
| H17 | 0.070 | 1.427 | 0.282 |

Bonds of each atom but hydrogen, with their lengths:
F2: C4 1.318
C4: F2 1.318, O6 1.340, F10 1.339, F15 1.340
O6: C4 1.340, C7 1.413
C7: O6 1.413, N14 1.433, C16 1.470, H17 1.080
C8: H9 1.083, O11 1.433, H12 1.081, C13 1.462
F10: C4 1.339
O11: C8 1.433, C13 1.427
C13: H1 1.084, C8 1.462, O11 1.427, C16 1.488
N14: H3 1.015, C7 1.433, C16 1.480
F15: C4 1.340
C16: H5 1.080, C7 1.470, C13 1.488, N14 1.480

SMILES: FC(F)(F)O[C@@H]1N[C@H]1[C@@H]1CO1

Atoms in the order of the SMILES: F15, C4, F10, F2, O6, C7, N14, C16, C13, C8, O11

| atom | x (Å) | y (Å) | z (Å) |
| --- | --- | --- | --- |
| H1 | -1.044 | 3.637 | 1.352 |
| H2 | 0.344 | -1.974 | -1.944 |
| H3 | 1.576 | -0.071 | 0.183 |
| C4 | -1.097 | 0.555 | -0.042 |
| H5 | 0.838 | 1.077 | -1.987 |
| C6 | 2.184 | -2.064 | -0.012 |
| N7 | -1.646 | 1.944 | 2.345 |
| H8 | -1.741 | -1.174 | 1.074 |
| C9 | -1.577 | -0.105 | 1.090 |
| H10 | -1.696 | -0.679 | -1.723 |
| C11 | -1.190 | 2.568 | 1.260 |
| C12 | 0.450 | -1.029 | -1.430 |
| H13 | -0.544 | 2.500 | -0.785 |
| C14 | -0.904 | 1.927 | 0.059 |
| N15 | 3.945 | -1.966 | 1.882 |
| C16 | 3.152 | -2.001 | 1.037 |
| H17 | -2.200 | 0.126 | 3.130 |
| H18 | 2.080 | -3.014 | -0.518 |
| H19 | 0.053 | 0.101 | -3.310 |
| C20 | -1.832 | 0.623 | 2.242 |
| C21 | 0.233 | 0.222 | -2.253 |
| C22 | 1.443 | -1.003 | -0.355 |
| C23 | -0.824 | -0.204 | -1.293 |

Bonds of each atom but hydrogen, with their lengths:
C4: C9 1.396, C14 1.389, C23 1.488
C6: C16 1.429, H18 1.081, C22 1.339
N7: C11 1.332, C20 1.338
C9: C4 1.396, H8 1.082, C20 1.386
C11: H1 1.083, N7 1.332, C14 1.391
C12: H2 1.081, C21 1.513, C22 1.464, C23 1.524
C14: C4 1.389, C11 1.391, H13 1.082
N15: C16 1.159
C16: C6 1.429, N15 1.159
C20: N7 1.338, C9 1.386, H17 1.082
C21: H5 1.081, C12 1.513, H19 1.079, C23 1.490
C22: H3 1.084, C6 1.339, C12 1.464
C23: C4 1.488, H10 1.082, C12 1.524, C21 1.490

Double bond: C6=C22
Triple bond: N15#C16
Aromatic bonds: C4:C9, C4:C14, N7:C11, N7:C20, C9:C20, C11:C14

C6=C22 E: C16 and C12 on opposite sides

SMILES: N#C/C=C/[C@@H]1C[C@@H]1c1ccncc1

Atoms in the order of the SMILES: N15, C16, C6, C22, C12, C21, C23, C4, C14, C11, N7, C20, C9

| atom | x (Å) | y (Å) | z (Å) |
| --- | --- | --- | --- |
| N1 | 2.570 | 2.206 | -1.686 |
| O2 | -2.034 | -1.220 | 1.083 |
| H3 | -0.043 | -3.370 | 1.803 |
| H4 | 1.578 | 1.342 | 1.413 |
| H5 | -3.217 | -2.773 | 1.540 |
| C6 | 1.425 | 1.949 | -2.323 |
| C7 | 2.588 | 1.980 | -0.371 |
| C8 | 1.497 | 1.502 | 0.347 |
| H9 | 1.422 | 2.138 | -3.389 |
| H10 | -1.980 | -3.125 | 0.296 |
| C11 | 0.281 | 1.471 | -1.695 |
| S12 | -1.161 | -3.341 | 2.535 |
| C13 | -2.185 | -2.628 | 1.239 |
| H14 | -0.906 | 1.041 | 1.433 |
| H15 | -1.812 | 1.037 | -0.065 |
| N16 | -0.091 | -1.646 | -0.037 |
| C17 | 0.306 | 1.240 | -0.323 |
| C18 | -0.888 | 0.693 | 0.399 |
| C19 | -0.924 | -0.815 | 0.433 |
| H20 | 0.669 | -1.158 | -0.499 |
| H21 | -0.616 | 1.284 | -2.271 |
| H22 | 3.521 | 2.192 | 0.136 |

Bonds of each atom but hydrogen, with their lengths:
N1: C6 1.335, C7 1.334
O2: C13 1.425, C19 1.349
C6: N1 1.335, H9 1.083, C11 1.390
C7: N1 1.334, C8 1.391, H22 1.083
C8: H4 1.081, C7 1.391, C17 1.391
C11: C6 1.390, C17 1.392, H21 1.082
S12: H3 1.337, C13 1.799
C13: O2 1.425, H5 1.085, H10 1.085, S12 1.799
N16: C19 1.267, H20 1.014
C17: C8 1.391, C11 1.392, C18 1.499
C18: H14 1.091, H15 1.090, C17 1.499, C19 1.509
C19: O2 1.349, N16 1.267, C18 1.509

Double bond: N16=C19
Aromatic bonds: N1:C6, N1:C7, C6:C11, C7:C8, C8:C17, C11:C17

SMILES: N=C(Cc1ccncc1)OCS

Atoms in the order of the SMILES: N16, C19, C18, C17, C11, C6, N1, C7, C8, O2, C13, S12

| atom | x (Å) | y (Å) | z (Å) |
| --- | --- | --- | --- |
| H1 | -0.749 | 3.088 | -3.682 |
| C2 | -0.660 | -1.718 | 0.760 |
| C3 | -1.758 | 0.220 | -0.420 |
| O4 | 3.214 | -1.193 | 3.340 |
| H5 | -1.428 | -2.367 | 0.360 |
| C6 | 0.336 | -2.257 | 1.566 |
| H7 | 0.371 | -3.308 | 1.805 |
| N8 | 2.362 | -1.962 | 2.923 |
| O9 | 2.323 | -3.159 | 3.164 |
| C10 | -0.806 | 1.917 | -1.918 |
| C11 | -0.684 | -0.357 | 0.467 |
| C12 | 1.310 | -0.044 | 1.796 |
| H13 | 2.083 | 0.579 | 2.216 |
| N14 | -1.258 | 0.649 | -1.713 |
| H15 | -2.544 | -0.517 | -0.582 |
| C16 | 1.304 | -1.405 | 2.068 |
| H17 | -0.399 | 1.374 | -3.988 |
| C18 | 0.308 | 0.477 | 0.993 |
| H19 | 0.282 | 1.534 | 0.766 |
| C20 | -0.259 | 2.200 | -3.293 |
| O21 | -0.841 | 2.768 | -1.045 |
| H22 | -2.198 | 1.097 | 0.051 |
| H23 | 0.803 | 2.418 | -3.204 |
| H24 | -1.113 | -0.035 | -2.431 |

Bonds of each atom but hydrogen, with their lengths:
C2: H5 1.082, C6 1.390, C11 1.392
C3: C11 1.508, N14 1.451, H15 1.090, H22 1.088
O4: N8 1.221
C6: C2 1.390, H7 1.078, C16 1.384
N8: O4 1.221, O9 1.222, C16 1.470
O9: N8 1.222
C10: N14 1.362, C20 1.507, O21 1.220
C11: C2 1.392, C3 1.508, C18 1.399
C12: H13 1.078, C16 1.388, C18 1.386
N14: C3 1.451, C10 1.362, H24 1.002
C16: C6 1.384, N8 1.470, C12 1.388
C18: C11 1.399, C12 1.386, H19 1.081
C20: H1 1.086, C10 1.507, H17 1.089, H23 1.088
O21: C10 1.220

Double bonds: N8=O9, C10=O21
Aromatic bonds: C2:C6, C2:C11, C6:C16, C11:C18, C12:C16, C12:C18

SMILES: CC(=O)NCc1ccc([N+](=O)[O-])cc1

Atoms in the order of the SMILES: C20, C10, O21, N14, C3, C11, C18, C12, C16, N8, O9, O4, C6, C2

| atom | x (Å) | y (Å) | z (Å) |
| --- | --- | --- | --- |
| C1 | -1.646 | -1.338 | -1.064 |
| H2 | -0.602 | -1.422 | -1.352 |
| C3 | 0.557 | 0.082 | 0.663 |
| C4 | 2.205 | 0.871 | -0.941 |
| O5 | 4.547 | 0.831 | -0.276 |
| C6 | -1.765 | -0.770 | 0.307 |
| H7 | 5.967 | 1.432 | -1.557 |
| H8 | -1.109 | 0.052 | 2.082 |
| H9 | 4.581 | 0.642 | -2.342 |
| C10 | -4.057 | -0.281 | 0.423 |
| H11 | -5.236 | -0.253 | 2.185 |
| O12 | -3.960 | 0.510 | -0.475 |
| C13 | 0.884 | 0.608 | -0.584 |
| C14 | 3.227 | 0.613 | -0.033 |
| C15 | 2.917 | 0.109 | 1.232 |
| C16 | -0.827 | -0.202 | 1.066 |
| H17 | 0.096 | 0.844 | -1.285 |
| C18 | -5.317 | -0.618 | 1.163 |
| C19 | 1.602 | -0.144 | 1.571 |
| H20 | -2.096 | -2.332 | -1.076 |
| O21 | -3.013 | -0.986 | 0.921 |
| H22 | -2.172 | -0.721 | -1.789 |
| C23 | 4.888 | 1.332 | -1.554 |
| H24 | 3.722 | -0.074 | 1.928 |
| H25 | 1.372 | -0.534 | 2.554 |
| H26 | 4.431 | 2.307 | -1.730 |
| H27 | -6.159 | -0.147 | 0.672 |
| H28 | -5.451 | -1.695 | 1.206 |
| H29 | 2.415 | 1.284 | -1.916 |

Bonds of each atom but hydrogen, with their lengths:
C1: H2 1.086, C6 1.489, H20 1.091, H22 1.088
C3: C13 1.392, C16 1.469, C19 1.403
C4: C13 1.393, C14 1.391, H29 1.079
O5: C14 1.360, C23 1.414
C6: C1 1.489, C16 1.334, O21 1.408
C10: O12 1.201, C18 1.500, O21 1.355
O12: C10 1.201
C13: C3 1.392, C4 1.393, H17 1.081
C14: C4 1.391, O5 1.360, C15 1.397
C15: C14 1.397, C19 1.381, H24 1.080
C16: C3 1.469, C6 1.334, H8 1.085
C18: C10 1.500, H11 1.088, H27 1.083, H28 1.086
C19: C3 1.403, C15 1.381, H25 1.082
O21: C6 1.408, C10 1.355
C23: O5 1.414, H7 1.084, H9 1.091, H26 1.091

Double bonds: C6=C16, C10=O12
Aromatic bonds: C3:C13, C3:C19, C4:C13, C4:C14, C14:C15, C15:C19

C16=C6 E: C3 and O21 on opposite sides

SMILES: COc1ccc(/C=C(\C)OC(C)=O)cc1

Atoms in the order of the SMILES: C23, O5, C14, C4, C13, C3, C16, C6, C1, O21, C10, C18, O12, C19, C15

| atom | x (Å) | y (Å) | z (Å) |
| --- | --- | --- | --- |
| H1 | -4.818 | 1.211 | -0.692 |
| C2 | 1.879 | -1.230 | 1.998 |
| C3 | -4.186 | 0.340 | -0.866 |
| H4 | 3.318 | -0.483 | -1.504 |
| H5 | 1.463 | -1.434 | 2.974 |
| C6 | 3.672 | -1.417 | 0.411 |
| C7 | -2.245 | 1.950 | -0.609 |
| C8 | -0.825 | 1.991 | -0.657 |
| F9 | -4.455 | -0.580 | 0.100 |
| H10 | -0.215 | 2.862 | -0.489 |
| S11 | -1.516 | -0.443 | -1.195 |
| C12 | -0.303 | 0.769 | -0.957 |
| C13 | 3.147 | -1.689 | 1.672 |
| O14 | 1.008 | 0.481 | -1.151 |
| C15 | 1.665 | -0.250 | -0.174 |
| C16 | -2.751 | 0.711 | -0.870 |
| H17 | 0.141 | -0.142 | 1.339 |
| C18 | 1.125 | -0.502 | 1.079 |
| H19 | -2.868 | 2.803 | -0.387 |
| C20 | 2.932 | -0.701 | -0.518 |
| H21 | 4.660 | -1.767 | 0.148 |
| F22 | -4.554 | -0.230 | -2.044 |
| H23 | 3.724 | -2.249 | 2.393 |

Bonds of each atom but hydrogen, with their lengths:
C2: H5 1.080, C13 1.387, C18 1.394
C3: H1 1.090, F9 1.361, C16 1.482, F22 1.359
C6: C13 1.393, C20 1.387, H21 1.081
C7: C8 1.421, C16 1.364, H19 1.079
C8: C7 1.421, H10 1.077, C12 1.362
F9: C3 1.361
S11: C12 1.731, C16 1.721
C12: C8 1.362, S11 1.731, O14 1.356
C13: C2 1.387, C6 1.393, H23 1.080
O14: C12 1.356, C15 1.386
C15: O14 1.386, C18 1.387, C20 1.388
C16: C3 1.482, C7 1.364, S11 1.721
C18: C2 1.394, C15 1.387, H17 1.080
C20: H4 1.081, C6 1.387, C15 1.388
F22: C3 1.359

Aromatic bonds: C2:C13, C2:C18, C6:C13, C6:C20, C7:C8, C7:C16, C8:C12, S11:C12, S11:C16, C15:C18, C15:C20

SMILES: FC(F)c1ccc(Oc2ccccc2)s1

Atoms in the order of the SMILES: F9, C3, F22, C16, C7, C8, C12, O14, C15, C18, C2, C13, C6, C20, S11

| atom | x (Å) | y (Å) | z (Å) |
| --- | --- | --- | --- |
| H1 | 2.710 | -0.605 | 0.017 |
| C2 | -0.340 | -0.995 | -1.372 |
| H3 | -0.436 | 2.729 | 1.218 |
| H4 | -2.063 | 0.198 | -0.925 |
| H5 | -0.906 | 0.961 | 2.897 |
| H6 | 1.083 | -3.130 | -2.146 |
| C7 | -0.360 | 0.836 | 0.212 |
| C8 | 1.749 | -2.313 | -1.871 |
| H9 | -1.911 | 2.309 | 0.354 |
| H10 | -0.869 | -1.611 | -2.088 |
| C11 | 1.662 | -0.434 | -0.192 |
| C12 | 1.010 | -1.240 | -1.124 |
| H13 | -2.393 | 0.535 | 2.025 |
| H14 | 2.563 | -2.720 | -1.275 |
| H15 | 2.180 | -1.916 | -2.790 |
| C16 | -1.103 | 1.906 | 0.963 |
| C17 | -1.690 | 1.339 | 2.240 |
| H18 | 1.518 | 1.205 | 1.182 |
| C19 | -1.015 | 0.026 | -0.713 |
| F20 | -2.376 | 2.331 | 2.926 |
| C21 | 0.988 | 0.588 | 0.466 |

Bonds of each atom but hydrogen, with their lengths:
C2: H10 1.083, C12 1.394, C19 1.390
C7: C16 1.504, C19 1.393, C21 1.394
C8: H6 1.089, C12 1.502, H14 1.088, H15 1.090
C11: H1 1.082, C12 1.394, C21 1.390
C12: C2 1.394, C8 1.502, C11 1.394
C16: H3 1.090, C7 1.504, H9 1.089, C17 1.516
C17: H5 1.090, H13 1.089, C16 1.516, F20 1.388
C19: C2 1.390, H4 1.083, C7 1.393
F20: C17 1.388
C21: C7 1.394, C11 1.390, H18 1.084

Aromatic bonds: C2:C12, C2:C19, C7:C19, C7:C21, C11:C12, C11:C21

SMILES: Cc1ccc(CCF)cc1

Atoms in the order of the SMILES: C8, C12, C2, C19, C7, C16, C17, F20, C21, C11